Computed positions (Å) and forces (eV/Å, ±0.009), distorted molecules. Atoms in the order of the SMILES, hydrogens last

CN(C)/C=C\N(C)CCCO

Energy above the relaxed shape: 0.498 eV

atom x y z Fx Fy Fz
C1 1.785 -0.234 2.458 -0.337 1.675 -0.307
N2 1.427 0.052 1.030 -0.779 -1.266 1.795
C3 2.480 0.734 0.332 -0.378 0.458 0.251
C4 1.045 -1.174 0.426 0.101 -0.745 -0.351
C5 0.329 -1.352 -0.695 -0.298 2.986 -0.190
N6 -0.211 -0.360 -1.555 -0.103 -0.881 -0.280
C7 -1.006 -0.900 -2.655 -0.968 -0.715 1.070
C8 -0.682 0.975 -1.102 0.966 -1.639 -0.763
C9 -2.028 0.992 -0.473 -1.662 1.524 0.472
C10 -2.167 0.238 0.847 1.133 2.749 0.178
O11 -1.293 0.837 1.834 -0.311 -0.750 -0.555
H12 2.691 -0.833 2.531 -0.047 -0.354 0.029
H13 1.995 0.740 2.954 -0.073 -0.560 -0.323
H14 0.920 -0.659 2.989 0.447 -0.122 -0.383
H15 3.398 0.188 0.363 0.867 -0.414 0.038
H16 2.175 0.827 -0.694 0.030 0.327 -0.479
H17 2.604 1.702 0.813 0.171 0.144 -0.267
H18 1.397 -2.118 0.840 0.161 0.286 0.337
H19 0.226 -2.327 -1.050 -0.227 -1.365 -0.493
H20 -0.554 -1.780 -3.114 0.415 0.355 -0.089
H21 -2.006 -1.288 -2.312 0.533 0.480 -0.174
H22 -1.188 -0.115 -3.369 0.048 0.131 -0.420
H23 -0.628 1.609 -1.983 -0.194 0.151 -0.058
H24 0.075 1.293 -0.433 0.492 0.680 0.800
H25 -2.804 0.670 -1.167 0.051 -0.317 -0.164
H26 -2.298 2.083 -0.306 0.360 -1.105 0.098
H27 -3.133 0.341 1.255 -1.270 0.276 0.267
H28 -1.999 -0.775 0.720 0.699 -2.109 -0.193
H29 -0.395 0.658 1.516 0.175 0.123 0.154

C=C[C@@H]1CCC[C@H]1ON=O

Energy above the relaxed shape: 1.536 eV

atom x y z Fx Fy Fz
C1 2.748 -0.710 -0.330 5.475 1.233 -1.635
C2 1.578 -0.858 0.114 -2.926 -8.142 0.911
C3 0.496 -0.022 0.284 -2.334 5.907 1.674
C4 -0.179 -0.003 1.682 -4.342 -2.876 -3.493
C5 -1.460 0.913 1.461 1.189 -1.496 0.218
C6 -1.898 0.645 0.030 0.884 1.588 -0.872
C7 -0.702 -0.018 -0.660 0.151 -1.592 -0.214
O8 -0.374 0.602 -1.900 0.167 -0.268 -0.985
N9 -0.115 -0.447 -2.929 0.319 0.370 -1.010
O10 0.228 -0.019 -3.981 -0.674 -0.104 2.210
H11 3.555 -1.467 -0.476 -1.229 0.440 0.274
H12 3.075 0.298 -0.535 0.208 0.286 -0.204
H13 1.271 -2.049 0.285 0.659 2.804 -0.180
H14 0.855 1.042 0.122 0.008 -0.652 0.359
H15 0.362 0.229 2.483 2.529 1.262 2.965
H16 -0.584 -1.080 1.896 0.721 1.581 -0.422
H17 -1.141 1.924 1.587 -0.142 0.734 0.261
H18 -2.256 0.621 2.132 0.000 0.365 0.445
H19 -2.789 0.045 -0.012 -0.216 -0.254 -0.191
H20 -2.067 1.601 -0.525 -0.201 -0.746 0.501
H21 -0.928 -1.063 -0.818 -0.247 -0.440 -0.610

N#Cc1ccc([C@@H]2CSCS2)cc1

Energy above the relaxed shape: 0.211 eV

atom x y z Fx Fy Fz
N1 -2.304 0.097 -4.692 -0.200 -0.013 -0.526
C2 -1.660 0.137 -3.736 -0.084 0.044 0.294
C3 -0.941 0.175 -2.504 0.013 -0.415 0.036
C4 -1.059 -0.896 -1.612 0.085 0.340 -0.168
C5 -0.334 -0.856 -0.432 -0.922 -1.745 0.489
C6 0.479 0.185 -0.117 1.913 1.410 0.947
C7 1.312 0.290 1.178 -2.268 -0.378 0.034
C8 1.493 -1.015 1.927 0.671 -0.298 -0.534
S9 0.060 -1.393 2.934 -0.249 -0.936 0.447
C10 -0.797 0.170 2.771 0.360 -0.125 0.388
S11 0.404 1.389 2.363 0.993 0.822 -0.311
C12 0.621 1.239 -1.011 -0.893 0.461 -1.328
C13 -0.104 1.250 -2.214 0.565 -0.138 0.589
H14 -1.689 -1.748 -1.829 -0.006 0.140 -0.088
H15 -0.447 -1.684 0.275 0.076 0.250 -0.267
H16 2.249 0.747 0.973 0.768 0.476 -0.170
H17 2.356 -0.942 2.578 0.097 0.032 0.064
H18 1.679 -1.831 1.209 -0.167 0.180 0.277
H19 -1.242 0.421 3.734 -0.084 0.014 -0.194
H20 -1.507 0.106 1.983 -0.878 -0.049 -0.439
H21 1.228 2.105 -0.808 0.255 -0.049 0.268
H22 0.014 2.045 -2.941 -0.045 -0.023 0.191

COCS(N)(=O)=O

Energy above the relaxed shape: 0.551 eV

atom x y z Fx Fy Fz
C1 -2.013 -0.579 0.288 0.087 -0.068 0.025
O2 -0.723 -1.141 0.064 -0.161 -0.005 -0.057
C3 0.287 -0.533 0.791 0.366 0.018 0.009
S4 1.004 0.878 -0.055 7.666 -6.425 2.904
N5 1.635 0.209 -1.408 0.239 -0.074 0.005
O6 0.023 1.681 -0.408 -8.156 6.749 -2.878
O7 2.092 1.326 0.755 0.067 -0.112 -0.014
H8 -2.270 -0.637 1.348 -0.001 0.010 -0.018
H9 -2.056 0.456 -0.044 -0.029 0.021 -0.008
H10 -2.709 -1.183 -0.285 -0.010 0.017 -0.006
H11 -0.047 -0.144 1.758 -0.013 -0.017 0.030
H12 1.103 -1.238 0.935 -0.050 -0.040 0.048
H13 1.130 0.470 -2.241 0.020 -0.013 -0.007
H14 2.630 0.364 -1.470 -0.025 -0.061 -0.033

O=[N+]([O-])/C=C/C=C\C=C\c1ccco1

Energy above the relaxed shape: 5.474 eV

atom x y z Fx Fy Fz
O1 -5.500 -2.074 -1.575 -2.326 -0.745 -1.155
N2 -4.413 -1.640 -1.519 6.106 1.146 4.931
O3 -3.820 -0.704 -2.017 -1.583 1.167 -2.936
C4 -3.422 -2.059 -0.319 -3.409 -1.940 -0.728
C5 -2.296 -1.378 -0.013 -6.108 -3.871 -1.676
C6 -1.491 -1.860 0.892 -0.236 -5.044 6.560
C7 -0.397 -1.279 1.261 6.374 -1.574 5.558
C8 0.348 -0.301 0.685 3.874 1.576 1.605
C9 1.643 0.173 1.192 -6.982 -2.338 -3.088
C10 2.251 1.103 0.467 6.200 6.391 -4.494
C11 3.572 1.673 0.542 -5.174 1.281 -2.724
C12 3.670 2.768 -0.361 4.338 0.823 -0.031
C13 2.646 2.635 -1.248 1.251 3.669 0.290
O14 1.811 1.857 -0.700 -6.086 -5.263 1.118
H15 -3.952 -2.935 0.168 1.329 1.104 -0.175
H16 -2.007 -0.658 -0.578 1.485 4.729 -3.556
H17 -1.798 -2.691 1.681 0.180 1.468 -2.276
H18 0.317 -1.776 2.234 -2.583 1.193 -2.568
H19 -0.007 0.009 -0.234 -0.332 1.488 -1.757
H20 2.162 -0.381 1.872 1.145 -0.988 2.100
H21 4.110 1.396 1.293 3.847 -1.160 4.214
H22 4.553 3.531 -0.398 -1.789 -1.808 -0.126
H23 2.279 3.351 -2.040 0.479 -1.306 0.914

C=CCC(=C=O)c1cccs1

Energy above the relaxed shape: 4.868 eV

atom x y z Fx Fy Fz
C1 -2.386 0.512 -0.032 -1.762 1.033 0.511
C2 -1.882 0.388 -1.236 -2.353 2.030 -1.310
C3 -0.760 -0.443 -1.618 2.363 6.033 -0.894
C4 0.001 -1.055 -0.576 0.217 -4.732 0.211
C5 -0.206 -2.452 -0.591 3.524 13.713 -0.522
O6 -0.455 -3.476 -0.380 -2.612 -11.010 1.579
C7 1.028 -0.421 0.212 -1.845 0.725 2.113
C8 0.958 1.050 0.665 -8.743 -6.516 -10.627
C9 1.926 1.273 1.350 11.273 4.162 9.842
C10 2.557 0.138 1.901 3.939 1.126 4.315
S11 1.987 -1.412 1.394 -0.495 3.291 -1.636
H12 -1.979 -0.052 0.748 0.542 -0.677 1.243
H13 -3.271 1.143 0.206 0.910 -0.499 -0.359
H14 -2.368 1.010 -2.062 0.810 -1.012 0.992
H15 -1.068 -1.003 -2.386 -0.800 -2.686 -2.783
H16 -0.089 0.417 -2.176 -0.865 -2.077 0.960
H17 0.404 1.680 -0.009 -0.284 0.331 0.313
H18 2.300 2.352 1.692 -0.838 -2.557 -0.708
H19 3.469 0.268 2.846 -2.980 -0.680 -3.237